# Geometry (computed, gas phase, Å, at the energy minimum)

27
C9H15BrOSi
C -0.827 -0.268 -1.382
H -0.941 -0.047 -2.445
C -0.531 1.190 1.346
C 0.151 -1.412 -1.221
H -1.809 -0.577 -1.017
H 1.612 -2.717 3.068
H -1.301 2.809 -2.237
H 2.134 0.926 -0.518
Br -0.436 -2.969 -2.314
C 1.470 1.701 -0.907
H -2.471 2.460 -0.965
H 1.629 1.772 -1.984
H -0.292 2.142 1.824
H -1.560 0.936 1.605
C -1.421 2.684 -1.160
H 2.478 -2.024 0.555
H -1.192 3.639 -0.685
H 0.120 0.427 1.776
H 1.123 -1.175 -1.645
C -0.341 -2.414 2.165
H 1.778 2.649 -0.462
O -0.766 -2.046 0.929
H -1.112 -2.613 2.886
Si -0.317 1.329 -0.502
C 0.347 -1.853 0.171
C 1.012 -2.457 2.214
C 1.464 -2.092 0.907
SMILES: C[Si](C)(C)C[C@H](Br)c1ccco1